**Calculated bond lengths and angles of FC(F)(F)[C@H]1CCSC1 (isolated molecules, atoms numbered as in the SMILES, hydrogens last)**

bond: length (Å)
F1-C2: 1.339
C2-F3: 1.339
C2-F4: 1.339
C2-C5: 1.507
C5-C6: 1.525
C6-C7: 1.522
C7-S8: 1.826
S8-C9: 1.821
C9-C5: 1.525

angle: value (degrees)
F1-C2-F3: 107.2
F1-C2-F4: 107.1
F1-C2-C5: 111.5
F3-C2-F4: 107.1
F3-C2-C5: 111.4
F4-C2-C5: 112.4
C2-C5-C6: 112.9
C2-C5-C9: 112.0
C6-C5-C9: 106.4
C5-C6-C7: 105.7
C6-C7-S8: 106.3
C7-S8-C9: 94.3
S8-C9-C5: 105.5